**Calculated geometry (isolated molecules, Å, at the energy minimum)**

24
C6H13NO3S
N 0.4159 -0.2138 -0.9001
C -2.1370 -0.0971 0.4719
H -3.0801 -2.1777 1.7152
C -2.0372 -2.2459 1.3963
H -0.0439 -1.0465 -0.5621
C -1.8294 0.7071 -0.7758
C -0.3558 0.8934 -1.0838
H 3.1398 1.9766 1.4456
H 2.1242 -1.1783 -1.6157
C 2.5839 1.6986 0.5538
O 4.2409 -0.2415 -0.1175
H -1.5653 0.2803 1.3283
H -3.2008 -0.0108 0.7134
H 2.0707 0.5892 -1.8656
H 2.9716 2.2188 -0.3192
O -1.8144 -1.4578 0.2438
S 2.8362 -0.0611 0.3203
H -2.3030 0.2239 -1.6325
O 0.0947 1.9547 -1.4779
C 1.8166 -0.2250 -1.1901
H -1.3928 -1.9259 2.2192
H -2.2513 1.7051 -0.6824
H 1.5240 1.9079 0.6801
H -1.8076 -3.2742 1.1350
SMILES: COCCC(=O)NC[S@](C)=O

16
C7H6N2O
H 1.8611 -1.3534 -1.8564
C -0.5928 1.3929 -1.1377
C 0.8495 -0.5799 -0.4939
O 1.2452 -0.6156 -1.7829
H -0.2416 -0.5235 3.1295
H 0.1763 1.6280 -1.8712
C 0.9576 -1.4397 1.6073
N 1.3587 -1.4762 0.3293
C -0.4645 0.4260 1.2016
C -1.7637 0.8748 -1.8522
H -0.8829 2.3184 -0.6420
H -1.1755 1.1691 1.5382
C -0.0689 0.4101 -0.1229
C 0.0519 -0.5136 2.0915
N -2.7001 0.4701 -2.3958
H 1.3897 -2.1875 2.2578
SMILES: N#CCc1cccnc1O

20
C8H10N2
C -0.3244 0.8746 -2.7871
H 2.1884 -0.5581 2.1217
H -2.0106 0.0827 1.5287
H -0.1597 1.1969 -3.8074
H 1.7664 0.7679 -2.3281
C 0.7575 0.6301 -1.9615
H -0.1070 -0.6886 3.0557
H 1.2383 -1.7956 1.2913
C 0.0591 -0.1919 2.1005
H -2.8329 0.2367 -0.8467
C -1.1188 -0.4256 1.1612
C 0.5313 0.2090 -0.6471
H -1.3535 -1.4932 1.1389
N 1.5772 0.0033 0.2269
N -1.6019 0.7436 -2.4110
H 2.4727 -0.1415 -0.2054
C -1.7974 0.3412 -1.1540
C 1.3354 -0.7167 1.4640
H 0.1782 0.8756 2.2923
C -0.7983 0.0498 -0.2328
SMILES: c1cc2c(cn1)CCCN2

27
C8H18O
H -2.5255 -1.9575 -1.5280
H -0.3835 1.6856 -0.2010
H -1.2613 1.1996 1.2432
C 0.4155 -0.0654 0.7713
C 0.6771 -0.6103 2.1709
H 0.0860 -2.0323 -0.0159
H 2.2686 3.1515 1.5388
C 0.4903 2.3505 1.6119
H -1.8763 -1.5508 -3.1186
H 1.1497 -1.3661 -2.2453
H -1.0599 -2.7464 -2.1115
C 0.5118 -0.4804 -2.2855
C -0.2591 1.3054 0.8143
H 1.3791 0.0522 0.2724
C -0.7529 -0.7048 -1.4655
H 1.3817 0.0105 2.7223
H 1.0953 -1.6156 2.1170
H 0.2673 -0.2923 -3.3311
H -0.0389 3.3053 1.5497
H -0.2515 -0.6663 2.7439
C -0.4316 -1.0665 -0.0156
C -1.6060 -1.8011 -2.0926
O 1.7971 2.4692 1.0595
H -1.3388 0.2183 -1.4764
H -1.3721 -1.2237 0.5254
H 0.5459 2.0655 2.6657
H 1.0919 0.3660 -1.9195
SMILES: CC(C)C[C@H](C)CCO

20
C7H10O2S
H -2.4525 0.7267 -0.3233
C 1.4097 -2.5359 -0.3705
H 1.6689 -4.5672 -0.8600
O -0.3549 -0.1957 1.0083
S 0.8070 -0.0339 -1.3483
C -1.3954 2.5454 0.1600
C 2.0578 -3.5616 -0.9193
H 2.8755 -1.0707 -0.9178
H 0.4719 -2.6900 0.1482
C -0.4028 0.2720 -0.1060
H 2.9967 -3.4199 -1.4383
C -1.5045 1.2063 -0.5679
H 1.9943 -0.7037 0.5812
H -1.3418 1.7613 2.1441
H -1.5970 3.5333 2.0372
C 1.9109 -1.1311 -0.4168
H -1.4367 1.3904 -1.6371
O -0.9764 3.5187 -0.4205
H -2.9025 2.3871 1.6490
C -1.8281 2.5685 1.5977
SMILES: C=CCSC(=O)CC(C)=O